## Bond dissociation enthalpies (calculated, isolated molecules, 298.15 K, ±0.5 kcal/mol)

### SCC=Cc1cccc(Cl)c1

bond: radicals formed, bond dissociation enthalpy (kcal/mol)
- C-S: [SH] (sulfanyl radical) + [CH2]C=Cc1cccc(Cl)c1, 56.0
- C-H: S[CH]C=Cc1cccc(Cl)c1 + [H] (hydrogen atom), 78.4
- S-H: [S]CC=Cc1cccc(Cl)c1 + [H] (hydrogen atom), 87.7
- C-C: [CH2]S + [CH]=Cc1cccc(Cl)c1, 95.4
- C-Cl: SCC=Cc1c[c]ccc1 + [Cl] (chlorine atom), 96.8
- C-H: SCC=[C]c1cccc(Cl)c1 + [H] (hydrogen atom), 104.6
- C-H: SC[C]=Cc1cccc(Cl)c1 + [H] (hydrogen atom), 108.0
- C-H: SCC=Cc1c[c]cc(Cl)c1 + [H] (hydrogen atom), 112.8
- C-H: SCC=Cc1[c]ccc(Cl)c1 + [H] (hydrogen atom), 113.6
- C-H: SCC=Cc1[c]c(Cl)ccc1 + [H] (hydrogen atom), 113.9
- C-H: SCC=Cc1cc[c]c(Cl)c1 + [H] (hydrogen atom), 114.8
- C-C: [CH]=CCS + Clc1c[c]ccc1, 117.2

### Nc1ccc(S)[nH]1

- S-H: Nc1ccc([S])[nH]1 + [H] (hydrogen atom), 67.1
- N-H: NC1=CC=C(S)[N]1 + [H] (hydrogen atom), 74.4
- N-H: [NH]c1ccc(S)[nH]1 + [H] (hydrogen atom), 78.7
- C-S: Nc1cc[c][nH]1 + [SH] (sulfanyl radical), 95.6
- C-N: [NH2] (amino radical) + Sc1cc[c][nH]1, 108.3
- C-H: Nc1[c]cc(S)[nH]1 + [H] (hydrogen atom), 119.4
- C-H: Nc1c[c]c(S)[nH]1 + [H] (hydrogen atom), 119.5

### C#CCCC(=O)OC(C=C)C=O

- C-C: C#CCCC(=O)O[CH]C=C + [CH]=O (formyl radical), 65.4
- C-O: C#CCCC([O])=O + C=C[CH]C=O, 68.5
- C-C: C#C[CH2] + [CH2]C(=O)OC(C=C)C=O, 75.2
- C-H: C#CCCC(=O)O[C](C=C)C=O + [H] (hydrogen atom), 79.8
- C-H: C#CCCC(=O)OC([C]=O)C=C + [H] (hydrogen atom), 89.7
- C-H: C#C[CH]CC(=O)OC(C=C)C=O + [H] (hydrogen atom), 89.7
- C-C: C#CCCC(=O)O[CH]C=O + [CH]=C (vinyl radical), 90.2
- C-H: C#CC[CH]C(=O)OC(C=C)C=O + [H] (hydrogen atom), 95.2
- C-C: C#CC[CH2] + C=CC(C=O)O[C]=O, 95.6
- C-O: C#CCC[C]=O + C=CC([O])C=O, 99.7
- C-H: C#CCCC(=O)OC([C]=C)C=O + [H] (hydrogen atom), 111.0
- C-H: [CH]=CC(C=O)OC(=O)CCC#C + [H] (hydrogen atom), 112.4
- C-C: [C]#C + [CH2]CC(=O)OC(C=C)C=O, 124.8
- C-H: [C]#CCCC(=O)OC(C=C)C=O + [H] (hydrogen atom), 133.1

### C=CCOC=CSC

- C-O: [CH2]C=C (allyl radical) + CSC=C[O], 40.0
- C-S: C=CCOC=C[S] + [CH3] (methyl radical), 62.3
- C-H: C=C[CH]OC=CSC + [H] (hydrogen atom), 82.3
- C-S: [CH]=COCC=C + C[S], 85.3
- C-H: [CH2]SC=COCC=C + [H] (hydrogen atom), 94.0
- C-C: [CH]=C (vinyl radical) + [CH2]OC=CSC, 98.8
- C-O: C=CC[O] + [CH]=CSC, 100.4
- C-H: C=CCOC=[C]SC + [H] (hydrogen atom), 101.7
- C-H: C=CCO[C]=CSC + [H] (hydrogen atom), 108.4
- C-H: C=[C]COC=CSC + [H] (hydrogen atom), 109.1
- C-H: [CH]=CCOC=CSC + [H] (hydrogen atom), 111.6

### COCCC(=O)OC(C)CS(C)(=O)=O

- C-S: COCCC(=O)OC(C)C[S](=O)=O + [CH3] (methyl radical), 73.1
- C-S: [CH2]C(C)OC(=O)CCOC + C[S](=O)=O, 74.1
- C-O: [CH3] (methyl radical) + CC(CS(C)(=O)=O)OC(=O)CC[O], 84.9
- C-C: [CH2]OC + [CH2]C(=O)OC(C)CS(C)(=O)=O, 85.1
- C-O: C[O] (methoxy radical) + [CH2]CC(=O)OC(C)CS(C)(=O)=O, 86.9
- C-C: COCCC(=O)O[CH]CS(C)(=O)=O + [CH3] (methyl radical), 89.1
- C-O: COCCC([O])=O + C[CH]CS(C)(=O)=O, 89.8
- C-C: C[CH]OC(=O)CCOC + [CH2]S(C)(=O)=O, 93.3
- C-C: [CH2]COC + CC(CS(C)(=O)=O)O[C]=O, 96.5
- C-H: CO[CH]CC(=O)OC(C)CS(C)(=O)=O + [H] (hydrogen atom), 96.7
- C-H: [CH2]OCCC(=O)OC(C)CS(C)(=O)=O + [H] (hydrogen atom), 97.4
- C-H: COC[CH]C(=O)OC(C)CS(C)(=O)=O + [H] (hydrogen atom), 97.7
- C-H: COCCC(=O)O[C](C)CS(C)(=O)=O + [H] (hydrogen atom), 98.6
- C-H: COCCC(=O)OC(C)[CH]S(C)(=O)=O + [H] (hydrogen atom), 101.4
- C-O: COCC[C]=O + CC([O])CS(C)(=O)=O, 102.9
- C-H: [CH2]C(CS(C)(=O)=O)OC(=O)CCOC + [H] (hydrogen atom), 103.3
- C-H: [CH2]S(=O)(=O)CC(C)OC(=O)CCOC + [H] (hydrogen atom), 104.4

### CCc1nc2ccc(-c3ccccc3)cc2[nH]1

- C-C: [CH3] (methyl radical) + [CH2]c1nc2ccc(-c3ccccc3)cc2[nH]1, 77.7
- C-H: C[CH]c1nc2ccc(-c3ccccc3)cc2[nH]1 + [H] (hydrogen atom), 86.5
- N-H: CCC1=Nc2ccc(-c3ccccc3)cc2[N]1 + [H] (hydrogen atom), 96.2
- C-H: [CH2]Cc1nc2ccc(-c3ccccc3)cc2[nH]1 + [H] (hydrogen atom), 101.2
- C-C: [CH2]C (ethyl radical) + [c]1nc2ccc(-c3ccccc3)cc2[nH]1, 108.5
- C-H: CCc1nc2ccc(-c3[c]cccc3)cc2[nH]1 + [H] (hydrogen atom), 112.3
- C-H: CCc1nc2ccc(-c3c[c]ccc3)cc2[nH]1 + [H] (hydrogen atom), 112.4
- C-H: CCc1nc2ccc(-c3cc[c]cc3)cc2[nH]1 + [H] (hydrogen atom), 112.6
- C-H: CCc1nc2c[c]c(-c3ccccc3)cc2[nH]1 + [H] (hydrogen atom), 112.8
- C-H: CCc1nc2ccc(-c3ccccc3)[c]c2[nH]1 + [H] (hydrogen atom), 113.3
- C-H: CCc1nc2[c]cc(-c3ccccc3)cc2[nH]1 + [H] (hydrogen atom), 114.4
- C-C: CCc1nc2cc[c]cc2[nH]1 + [c]1ccccc1 (phenyl radical), 118.0

### CSc1cccc(C(=O)NCO)c1

- C-S: [CH3] (methyl radical) + O=C(NCO)c1cccc([S])c1, 68.3
- C-S: C[S] + O=C(NCO)c1c[c]ccc1, 87.0
- C-O: [CH2]NC(=O)c1cccc(SC)c1 + [OH] (hydroxyl radical), 92.7
- C-H: CSc1cccc(C(=O)N[CH]O)c1 + [H] (hydrogen atom), 93.2
- C-H: [CH2]Sc1cccc(C(=O)NCO)c1 + [H] (hydrogen atom), 94.6
- C-N: CSc1cccc(C([NH])=O)c1 + [CH2]O, 97.0
- C-N: CSc1cccc([C]=O)c1 + [NH]CO, 97.8
- C-C: CSc1c[c]ccc1 + O=[C]NCO, 103.1
- N-H: CSc1cccc(C(=O)[N]CO)c1 + [H] (hydrogen atom), 107.5
- O-H: CSc1cccc(C(=O)NC[O])c1 + [H] (hydrogen atom), 108.0
- C-H: CSc1cc[c]c(C(=O)NCO)c1 + [H] (hydrogen atom), 112.0
- C-H: CSc1[c]c(C(=O)NCO)ccc1 + [H] (hydrogen atom), 112.4
- C-H: CSc1c[c]cc(C(=O)NCO)c1 + [H] (hydrogen atom), 112.9
- C-H: CSc1[c]ccc(C(=O)NCO)c1 + [H] (hydrogen atom), 113.0